# Computed deprotonation enthalpies of COc1cnsc1N (gas phase, 298.15 K, from a machine-learned potential, ±0.5 kcal/mol)

ion formed: atom; deprotonation enthalpy (kcal/mol)
- COc1cnsc1[NH-]: N; 351.5